**Vibrations, computed (isolated molecules, harmonic)**

**C1CCN[C@@H]2CCCS[C@@H]2CC1, C10H19NS**

Frequencies (harmonic, cm-1): 103, 113, 127, 168, 227, 256, 282, 303, 334, 347, 371, 394, 420, 474, 502, 512, 580, 688, 721, 729, 750, 806, 828, 865, 877, 905, 922, 929, 965, 992, 1018, 1044, 1063, 1069, 1095, 1109, 1132, 1150, 1170, 1175, 1200, 1220, 1232, 1266, 1274, 1284, 1308, 1314, 1327, 1331, 1337, 1363, 1379, 1385, 1394, 1396, 1401, 1411, 1417, 1470, 1476, 1484, 1484, 1489, 1495, 1498, 1504, 1510, 2944, 2966, 3020, 3021, 3025, 3026, 3030, 3036, 3047, 3059, 3064, 3067, 3070, 3074, 3078, 3080, 3094, 3105, 3553
Zero-point energy: 744.8 kJ/mol
Entropy at 298.15 K (vibrations below 60 cm^-1 counted as 60): 429.5 J/(mol K)
Rotational constants (GHz): 1.366, 0.626, 0.496

**C1CCN[C@@H]2CCCS[C@H]2CC1, C10H19NS**

Frequencies (harmonic, cm-1): 73, 102, 165, 184, 234, 252, 276, 308, 336, 347, 370, 400, 427, 453, 497, 512, 581, 700, 724, 747, 774, 783, 829, 844, 886, 908, 920, 928, 978, 994, 1024, 1056, 1059, 1076, 1107, 1114, 1140, 1151, 1166, 1171, 1203, 1217, 1239, 1248, 1270, 1278, 1311, 1315, 1326, 1340, 1354, 1368, 1377, 1387, 1392, 1394, 1402, 1406, 1419, 1470, 1478, 1484, 1489, 1496, 1497, 1498, 1505, 1517, 2933, 3004, 3006, 3023, 3026, 3028, 3029, 3035, 3043, 3047, 3059, 3062, 3069, 3075, 3078, 3082, 3096, 3106, 3538
Zero-point energy: 745.3 kJ/mol
Entropy at 298.15 K (vibrations below 60 cm^-1 counted as 60): 430.2 J/(mol K)
Rotational constants (GHz): 1.297, 0.663, 0.501

**CCOc1cc(OC[C@@H](N)[C@@H](CO)O[C@@H](O)C(=O)O)cs1, C12H19NO7S**

Frequencies (harmonic, cm-1): 12, 17, 31, 42, 55, 57, 65, 92, 106, 126, 158, 181, 194, 204, 234, 245, 268, 272, 294, 310, 341, 353, 356, 377, 388, 441, 466, 470, 516, 524, 553, 566, 568, 621, 650, 655, 693, 712, 722, 734, 773, 781, 796, 829, 847, 864, 872, 890, 897, 930, 956, 957, 986, 1021, 1049, 1066, 1070, 1111, 1118, 1120, 1125, 1134, 1170, 1176, 1194, 1213, 1225, 1241, 1250, 1257, 1300, 1320, 1326, 1328, 1345, 1366, 1391, 1396, 1397, 1410, 1414, 1423, 1426, 1439, 1494, 1498, 1500, 1506, 1510, 1518, 1521, 1545, 1608, 1649, 1859, 3001, 3024, 3029, 3038, 3046, 3052, 3054, 3092, 3121, 3131, 3134, 3146, 3241, 3260, 3479, 3490, 3537, 3575, 3662
Zero-point energy: 850.5 kJ/mol
Entropy at 298.15 K (vibrations below 60 cm^-1 counted as 60): 646.6 J/(mol K)
Rotational constants (GHz): 0.519, 0.113, 0.106

**CCOc1cc(OC[C@@H](N)[C@@H](CO)O[C@H](O)C(=O)O)cs1, C12H19NO7S**

Frequencies (harmonic, cm-1): 19, 21, 28, 39, 63, 67, 73, 86, 100, 109, 136, 163, 170, 196, 209, 241, 249, 255, 262, 285, 290, 314, 336, 348, 381, 410, 429, 459, 465, 497, 517, 538, 570, 579, 592, 601, 628, 658, 675, 677, 729, 749, 779, 798, 836, 855, 882, 886, 908, 915, 952, 979, 989, 1013, 1052, 1073, 1088, 1108, 1112, 1130, 1143, 1146, 1184, 1189, 1189, 1204, 1217, 1242, 1257, 1264, 1282, 1290, 1307, 1308, 1359, 1367, 1390, 1403, 1404, 1411, 1417, 1433, 1435, 1440, 1467, 1493, 1494, 1498, 1510, 1512, 1528, 1549, 1615, 1646, 1828, 3000, 3013, 3021, 3041, 3054, 3065, 3072, 3078, 3095, 3098, 3135, 3142, 3245, 3271, 3514, 3603, 3750, 3766, 3783
Zero-point energy: 847.8 kJ/mol
Entropy at 298.15 K (vibrations below 60 cm^-1 counted as 60): 662.4 J/(mol K)
Rotational constants (GHz): 0.659, 0.089, 0.082

**CCOc1cc(OC[C@@H](N)[C@H](CO)O[C@H](O)C(=O)O)cs1, C12H19NO7S**

Frequencies (harmonic, cm-1): 15, 18, 28, 38, 46, 54, 68, 76, 76, 103, 134, 142, 184, 204, 217, 233, 248, 253, 277, 284, 306, 316, 332, 334, 356, 402, 418, 450, 463, 498, 511, 541, 576, 587, 621, 631, 632, 650, 681, 704, 705, 732, 776, 809, 829, 831, 871, 906, 914, 928, 931, 973, 1011, 1021, 1047, 1063, 1082, 1096, 1118, 1130, 1138, 1146, 1171, 1182, 1186, 1189, 1200, 1215, 1245, 1257, 1292, 1309, 1310, 1328, 1362, 1366, 1378, 1401, 1405, 1414, 1425, 1430, 1431, 1439, 1457, 1493, 1494, 1502, 1509, 1514, 1528, 1538, 1613, 1658, 1824, 3003, 3017, 3031, 3038, 3055, 3056, 3062, 3075, 3122, 3127, 3136, 3143, 3232, 3266, 3500, 3587, 3758, 3760, 3766
Zero-point energy: 846.7 kJ/mol
Entropy at 298.15 K (vibrations below 60 cm^-1 counted as 60): 667.9 J/(mol K)
Rotational constants (GHz): 0.685, 0.092, 0.086

**CSc1cc(N(C)C)nc(C(C)C)n1, C10H17N3S**

Frequencies (harmonic, cm-1): 18, 55, 62, 88, 100, 123, 130, 138, 158, 171, 205, 227, 240, 249, 264, 290, 318, 333, 401, 434, 463, 550, 572, 638, 640, 707, 743, 803, 827, 850, 861, 936, 942, 979, 983, 987, 994, 1038, 1088, 1092, 1134, 1137, 1160, 1177, 1200, 1242, 1260, 1293, 1350, 1355, 1357, 1396, 1400, 1421, 1432, 1443, 1464, 1466, 1482, 1491, 1493, 1498, 1500, 1507, 1510, 1518, 1524, 1550, 1579, 1622, 3005, 3013, 3034, 3036, 3062, 3074, 3089, 3106, 3110, 3112, 3119, 3124, 3144, 3159, 3166, 3176, 3228
Zero-point energy: 690.3 kJ/mol
Entropy at 298.15 K (vibrations below 60 cm^-1 counted as 60): 540.1 J/(mol K)
Rotational constants (GHz): 0.676, 0.490, 0.304